**Computed enthalpies of homolysis (gas phase, 298.15 K, ±2 kJ/mol)**

**CN(CC1CC1)C(=O)CF**

bond	radicals formed	enthalpy of homolysis (kJ/mol)
C-H	CN(CC1[CH]C1)C(=O)CF + hydrogen atom, [H]	455.8
C-H	CN(C[C]1CC1)C(=O)CF + hydrogen atom, [H]	444.6
C-F	[CH2]C(=O)N(C)CC1CC1 + fluorine atom, [F]	442.8
C-H	CN(CC1CC1)C(=O)[CH]F + hydrogen atom, [H]	397.2
C-H	[CH2]N(CC1CC1)C(=O)CF + hydrogen atom, [H]	388.7
C-H	CN([CH]C1CC1)C(=O)CF + hydrogen atom, [H]	386.5
C-C	[CH2]N(C)C(=O)CF + [CH]1CC1	384.8
C-N	C[N]CC1CC1 + O=[C]CF	381.4
C-N	methyl radical, [CH3] + O=C(CF)[N]CC1CC1	374.5
C-N	C[N]C(=O)CF + [CH2]C1CC1	367.7
C-C	CN([C]=O)CC1CC1 + [CH2]F	349.8

**COc1cccc(N(C)C)n1**

bond	radicals formed	enthalpy of homolysis (kJ/mol)
C-H	COc1[c]ccc(N(C)C)n1 + hydrogen atom, [H]	485.3
C-H	COc1cc[c]c(N(C)C)n1 + hydrogen atom, [H]	473.0
C-H	COc1c[c]cc(N(C)C)n1 + hydrogen atom, [H]	468.7
C-O	methoxy radical, C[O] + CN(C)c1ccc[c]n1	433.9
C-H	[CH2]Oc1cccc(N(C)C)n1 + hydrogen atom, [H]	410.1
C-N	COc1ccc[c]n1 + C[N]C	403.8
C-H	[CH2]N(C)c1cccc(OC)n1 + hydrogen atom, [H]	379.4
C-N	C[N]c1cccc(OC)n1 + methyl radical, [CH3]	301.2
C-O	methyl radical, [CH3] + CN(C)c1cccc([O])n1	287.9